Calculated vibrations (isolated molecules, harmonic):

C#Cc1cc(CC(=O)O)no1, C7H5NO3:

Harmonic vibrations (cm^-1): 30, 52, 79, 133, 166, 293, 314, 359, 440, 510, 523, 570, 625, 635, 660, 670, 688, 690, 796, 827, 900, 955, 967, 1013, 1033, 1148, 1163, 1222, 1265, 1308, 1412, 1456, 1467, 1516, 1624, 1824, 2185, 3057, 3126, 3297, 3462, 3771
Zero-point energy: 288.5 kJ/mol
Entropy at 298.15 K (vibrations below 60 cm^-1 counted as 60): 415.4 J/(mol K)
Rotational constants (GHz): 3.219, 0.555, 0.488

O=CC=C=C[C@@H]1CO1, C6H6O2:

Harmonic vibrations (cm^-1): 54, 74, 147, 181, 209, 344, 434, 456, 504, 608, 763, 848, 855, 901, 952, 1012, 1070, 1097, 1118, 1156, 1163, 1187, 1244, 1282, 1336, 1418, 1480, 1532, 1750, 2006, 2959, 3113, 3156, 3164, 3181, 3211
Zero-point energy: 274.9 kJ/mol
Entropy at 298.15 K (vibrations below 60 cm^-1 counted as 60): 374.6 J/(mol K)
Rotational constants (GHz): 9.296, 0.718, 0.693

O=S(=O)(O)O[C@@H]1CCC[C@@H](O)C1, C6H12O5S:

Harmonic vibrations (cm^-1): 42, 57, 88, 156, 177, 255, 262, 281, 286, 333, 368, 411, 417, 461, 473, 502, 565, 570, 600, 690, 800, 829, 857, 879, 904, 908, 933, 996, 1014, 1038, 1049, 1076, 1120, 1140, 1173, 1177, 1226, 1238, 1243, 1278, 1300, 1346, 1353, 1372, 1384, 1399, 1408, 1422, 1437, 1472, 1482, 1489, 1497, 1511, 3015, 3030, 3036, 3050, 3056, 3071, 3096, 3100, 3113, 3119, 3795, 3839
Zero-point energy: 514.8 kJ/mol
Entropy at 298.15 K (vibrations below 60 cm^-1 counted as 60): 447.7 J/(mol K)
Rotational constants (GHz): 1.819, 0.472, 0.436

O=S(=O)(O)O[C@@H]1CCC[C@H](O)C1, C6H12O5S:

Harmonic vibrations (cm^-1): 39, 57, 89, 161, 180, 238, 280, 285, 286, 323, 375, 400, 427, 458, 469, 489, 528, 564, 591, 603, 806, 837, 867, 886, 912, 926, 956, 989, 1006, 1051, 1083, 1105, 1117, 1152, 1174, 1179, 1224, 1241, 1264, 1288, 1301, 1313, 1353, 1357, 1381, 1395, 1405, 1420, 1448, 1474, 1492, 1497, 1500, 1516, 2980, 3030, 3042, 3044, 3046, 3066, 3095, 3100, 3102, 3107, 3789, 3838
Zero-point energy: 514.4 kJ/mol
Entropy at 298.15 K (vibrations below 60 cm^-1 counted as 60): 448.9 J/(mol K)
Rotational constants (GHz): 1.722, 0.458, 0.401

c1cc(-c2ccc(-c3ccncc3)[nH]2)ccn1, C14H11N3:

Harmonic vibrations (cm^-1): 28, 31, 66, 81, 121, 165, 250, 251, 301, 380, 382, 400, 401, 473, 491, 530, 543, 657, 673, 674, 680, 682, 703, 746, 749, 793, 825, 835, 868, 870, 875, 942, 966, 976, 976, 1002, 1003, 1007, 1008, 1066, 1080, 1089, 1091, 1111, 1114, 1120, 1243, 1245, 1248, 1248, 1282, 1306, 1336, 1356, 1360, 1415, 1438, 1461, 1480, 1497, 1525, 1561, 1591, 1604, 1623, 1652, 1653, 3169, 3170, 3175, 3175, 3187, 3188, 3204, 3204, 3249, 3263, 3675
Zero-point energy: 579.3 kJ/mol
Entropy at 298.15 K (vibrations below 60 cm^-1 counted as 60): 472.7 J/(mol K)
Rotational constants (GHz): 1.570, 0.203, 0.181

C1C[C@@H]2N[C@@H]2S1, C4H7NS:

Harmonic vibrations (cm^-1): 218, 327, 398, 507, 609, 702, 734, 803, 844, 877, 907, 942, 1011, 1023, 1069, 1116, 1146, 1188, 1210, 1247, 1295, 1326, 1358, 1417, 1477, 1489, 3053, 3092, 3103, 3152, 3173, 3197, 3514
Zero-point energy: 284.3 kJ/mol
Entropy at 298.15 K (vibrations below 60 cm^-1 counted as 60): 307.7 J/(mol K)
Rotational constants (GHz): 4.635, 3.454, 2.407